**Deprotonation enthalpies (computed, isolated molecules, 298.15 K, from a machine-learned potential, ±0.6 kcal/mol)**

**CSCC(=O)c1ccccc1**

ion formed: atom; deprotonation enthalpy (kcal/mol)
CS[CH-]C(=O)c1ccccc1: C; 351.5

**CSc1cccc(C(=O)CC(=O)O)c1**

CSc1cccc(C(=O)[CH-]C(=O)O)c1: C; 325.3
CSc1cccc(C(=O)CC(=O)[O-])c1: O; 330.9